**Isomers, computed (gas phase, 298.15 K)**

C19H33NO (±4 kJ/mol):

isomer,ΔH relative to the lowest isomer listed (kJ/mol)
O=C(NC1CCCCCCC1)[C@@]12CCCCC[C@@H]1CCC2,0.0
C[C@@H](C1CCCCCC1)[C@H]1C[C@H]2[C@@H]3CCCC[C@@H]3O[C@H]2N1,31.3
C[C@@H]([C@@H]1CN[C@H]2CCC[C@@H]12)[C@@H]1CCCC[C@H]2CCCO[C@@H]21,76.3
CCO[C@@]12CCC[C@@H](/C=C/[C@@H]3CCCCN3)C[C@@H]1CCC2,130.4
C(=C\[C@@]12CCCCN[C@H]1CCCC2)/[C@@H]1CCCCCCO1,158.2
CN(C)[C@@]1(CCC[C@H]2CC[C@@H]3CCC[C@@H]32)C[C@H]2CCO[C@H]21,179.6

C12H13NO5 (±3 kJ/mol):

isomer,ΔH relative to the lowest isomer listed (kJ/mol)
COC(=O)CC(=O)OC(=O)Cc1ccc(N)cc1,0.0
COc1ccc(CC(=O)OC(=O)CC(N)=O)cc1,4.1

C9H18O2 (±0.9 kJ/mol):

isomer,ΔH relative to the lowest isomer listed (kJ/mol)
CC(C)C[C@@H](O)[C@H](O)C1CC1,0.0
CC(C)C[C@@H](O)[C@@H](O)C1CC1,3.9

C12H13NO5 (±1.2 kJ/mol):

isomer,ΔH relative to the lowest isomer listed (kJ/mol)
COc1ccc(CC(=O)O/N=C\CC(=O)O)cc1,0.0
COc1ccc(CC(=O)O/N=C/CC(=O)O)cc1,2.7

C14H22F4N2O3S (±1.4 kJ/mol):

isomer,ΔH relative to the lowest isomer listed (kJ/mol)
F[C@@H]1CN([C@@H](OC(F)(F)F)[C@H]2CCOCN2)C[C@H]2SCCC[C@@H]2O1,0.0
F[C@@H]1CN([C@@H](OC(F)(F)F)[C@@H]2CCOCN2)C[C@H]2SCCC[C@H]2O1,2.1
F[C@@H]1CN([C@H](OC(F)(F)F)[C@@H]2CCOCN2)C[C@@H]2SCCC[C@@H]2O1,7.0
F[C@@H]1CN([C@@H](OC(F)(F)F)[C@H]2CCOCN2)C[C@@H]2SCCC[C@@H]2O1,24.0

C7H8F3NO (±0.9 kJ/mol):

isomer,ΔH relative to the lowest isomer listed (kJ/mol)
C=CC/C=C/C=N/OC(F)(F)F,0.0
C=CC/C=C/C=N\OC(F)(F)F,2.1
C=CC/C=C\C=N\OC(F)(F)F,6.8
C=CC/C=C\C=N/OC(F)(F)F,9.8

C7H7NO2S2 (±0.9 kJ/mol):

isomer,ΔH relative to the lowest isomer listed (kJ/mol)
O=C(Cc1cccs1)O/N=C\S,0.0
O=C(Cc1cccs1)O/N=C/S,13.2

C10H15NO2 (±1 kJ/mol):

isomer,ΔH relative to the lowest isomer listed (kJ/mol)
CN(C)[C@H]1C=C[C@H](CC(=O)O)C=C1,0.0
CN(C)[C@H]1C=C[C@@H](CC(=O)O)C=C1,0.1